A relaxed molecule, computed positions (Å). Atoms in the order of the SMILES, hydrogens last

31
C15H13F3
C 3.741 0.505 -2.229
C 2.759 0.939 -1.239
C 1.945 1.289 -0.420
C 0.937 1.723 0.555
C 0.713 3.250 0.529
C -0.445 3.460 -0.455
C -1.181 2.154 -0.374
C -0.444 1.187 0.193
C -0.824 -0.214 0.399
C 0.146 -1.184 0.665
C -0.207 -2.515 0.858
C -1.541 -2.891 0.795
C -1.925 -4.329 0.957
F -1.048 -5.002 1.710
F -3.128 -4.467 1.527
F -1.985 -4.963 -0.225
C -2.524 -1.937 0.540
C -2.166 -0.614 0.349
H 3.461 -0.459 -2.650
H 4.727 0.407 -1.779
H 3.811 1.224 -3.044
H 1.244 1.389 1.548
H 0.397 3.567 1.523
H 1.616 3.793 0.263
H -1.067 4.315 -0.191
H -0.084 3.626 -1.474
H -2.170 2.009 -0.787
H 1.190 -0.904 0.702
H 0.554 -3.253 1.061
H -3.564 -2.229 0.509
H -2.937 0.123 0.179

SMILES: CC#C[C@H]1CCC=C1c1ccc(C(F)(F)F)cc1